## Conformers of C[Si](C)(C)[C@H]1[C@H]2CC[C@@H]2CC[C@@H]1NN, calculated (gas phase, atoms numbered as in the SMILES, hydrogens last, ±0.1 kcal/mol)

conformer,shape,relative energy (kcal/mol)
1,C1-Si2-C5-C6 73°; C11-C12-N13-N14 163°; C12-N13-N14-H37 -85°; Si2 on C5 axial; C7 on C6 equatorial; C8 on C9 equatorial; N13 on C12 axial,0.00
2,C1-Si2-C5-C6 -57°; C11-C12-N13-N14 76°; C12-N13-N14-H37 -155°,1.99
3,C1-Si2-C5-C6 -57°; C11-C12-N13-N14 64°; C12-N13-N14-H37 -89°,2.26
4,C1-Si2-C5-C6 64°; C11-C12-N13-N14 66°; C12-N13-N14-H37 -31°,2.30
5,C1-Si2-C5-C6 179°; C11-C12-N13-N14 -58°; C12-N13-N14-H37 -89°,3.30